# Reaction enthalpies from bond strengths (computed, isolated molecules, 298.15 K, bond dissociation enthalpies in kJ/mol, ±1.8 kJ/mol)

OCSCCl + water, O → OCCl + OCS: ΔH 36 kJ/mol
  broken: C-S in OCSCCl 301, O-H in water, O 496
  formed: C-O in OCCl 396, S-H in OCS 365